## Calculated geometry (isolated molecules, Å, at the energy minimum)

### C[C@]1(/N=C\c2cn[nH]n2)C[C@H]2CCCCO[C@@H]21, C12H18N4O

35
C[C@]1(/N=C\c2cn[nH]n2)C[C@H]2CCCCO[C@@H]21 C12H18N4O
C 2.1924 -0.0117 0.7017
C 0.9660 0.8825 0.6323
N 1.2412 2.1434 -0.0339
C 1.6003 2.2946 -1.2456
C 1.8302 1.3688 -2.3639
C 1.5429 0.0190 -2.6425
N 1.9866 -0.2710 -3.8630
N 2.5119 0.8743 -4.2732
N 2.4461 1.8871 -3.4395
C 0.3553 1.1170 2.0395
C -0.6047 -0.0635 1.8054
C -2.0513 -0.0118 2.2369
C -2.8193 -1.2296 1.7276
C -2.6583 -1.5173 0.2313
C -1.2735 -2.0078 -0.1936
O -0.3261 -0.9960 -0.5305
C -0.3595 0.1322 0.3055
H 1.9798 -0.9080 1.2833
H 2.5290 -0.3236 -0.2835
H 3.0007 0.5327 1.1891
H 1.8010 3.3210 -1.5471
H 1.0279 -0.7097 -2.0443
H 2.9372 0.9638 -5.1781
H -0.1711 2.0702 2.0555
H 1.0383 1.0578 2.8847
H -0.1370 -0.9940 2.1358
H -2.1319 0.0445 3.3246
H -2.4998 0.9031 1.8383
H -3.8800 -1.1092 1.9542
H -2.4849 -2.1147 2.2773
H -3.3620 -2.3090 -0.0336
H -2.9369 -0.6484 -0.3698
H -1.3557 -2.6096 -1.0968
H -0.8594 -2.6460 0.5948
H -1.0754 0.8690 -0.0790

Rotational constants (GHz): 0.917, 0.299, 0.250

### C[C@]1(/N=C\n2cnnc2)C[C@H]1S, C7H10N4S

22
C[C@]1(/N=C\n2cnnc2)C[C@H]1S C7H10N4S
C -1.7978 -0.4201 -1.1353
C -0.2958 -0.3377 -1.2550
N 0.2089 1.0088 -1.2115
C 0.4071 1.6273 -0.1302
N 0.2278 1.2284 1.2126
C -0.2984 0.1082 1.8141
N -0.2011 0.1860 3.1083
N 0.4119 1.3969 3.4086
C 0.6491 1.9882 2.2784
C 0.3683 -1.2350 -2.2472
C 0.5556 -1.5043 -0.7720
S 2.2148 -1.3149 -0.1627
H -2.1227 -1.4592 -1.1700
H -2.1633 0.0272 -0.2113
H -2.2577 0.1108 -1.9680
H 0.7849 2.6427 -0.1803
H -0.7300 -0.7119 1.2760
H 1.1188 2.9487 2.1565
H -0.2363 -1.9254 -2.8167
H 1.2177 -0.8134 -2.7657
H 0.0178 -2.3525 -0.3681
H 1.9205 -1.1988 1.1394

Rotational constants (GHz): 1.362, 0.641, 0.556

### C[C@]1(/N=N/[C@@]23CCCCC[C@]24CCC[C@@H]4C3)CC[C@@H](O)C1, C18H30N2O

51
C[C@]1(/N=N/[C@@]23CCCCC[C@]24CCC[C@@H]4C3)CC[C@@H](O)C1 C18H30N2O
C -1.0369 3.6894 -1.3080
C -0.8247 2.7109 -0.1667
N -0.9015 1.3513 -0.7803
N -0.5335 0.4515 -0.0203
C -0.6612 -0.9358 -0.5268
C -0.8454 -1.0515 -2.0230
C 0.4854 -1.0771 -2.7993
C 1.6484 -0.2400 -2.2397
C 2.4903 -0.9169 -1.1491
C 1.8314 -1.1122 0.2211
C 0.4675 -1.7719 0.1435
C 0.5492 -3.2308 -0.3508
C 0.6535 -4.0501 0.9381
C -0.3405 -3.3819 1.9014
C -0.4403 -1.9362 1.4014
C -1.6467 -1.5671 0.4989
C -1.9083 2.8508 0.9350
C -1.1908 3.4963 2.1226
C 0.2047 2.8813 2.0599
O 0.2057 1.5470 2.5374
C 0.5165 2.9588 0.5662
H -0.2233 3.6202 -2.0309
H -1.0729 4.7098 -0.9257
H -1.9722 3.4748 -1.8232
H -1.4611 -0.2219 -2.3665
H -1.3983 -1.9669 -2.2384
H 0.8320 -2.1095 -2.8874
H 0.2796 -0.7442 -3.8179
H 1.2890 0.7321 -1.9000
H 2.3253 -0.0329 -3.0714
H 2.8224 -1.8839 -1.5368
H 3.3987 -0.3283 -1.0025
H 1.7337 -0.1483 0.7239
H 2.4938 -1.7170 0.8477
H 1.3884 -3.3999 -1.0224
H -0.3574 -3.5122 -0.8899
H 0.4525 -5.1090 0.7799
H 1.6653 -3.9676 1.3391
H -1.3164 -3.8682 1.8519
H -0.0039 -3.4400 2.9352
H -0.2665 -1.1926 2.1767
H -2.4059 -0.9019 0.9067
H -2.1278 -2.4521 0.0842
H -2.7648 3.4243 0.5835
H -2.2638 1.8601 1.2188
H -1.6789 3.3024 3.0757
H -1.1164 4.5778 1.9834
H 0.9290 3.4284 2.6622
H -0.0590 0.9827 1.7919
H 1.2915 2.2536 0.2674
H 0.8644 3.9641 0.3233

Rotational constants (GHz): 0.515, 0.247, 0.212